## Computed geometry (isolated molecules, Å, at the energy minimum)

### CC(=O)[C@@H]1CC[C@H](CN)CC1, C9H17NO

28
CC(=O)[C@@H]1CC[C@H](CN)CC1
C -3.26 0.56 0.55
C -1.96 1.31 0.34
O -1.60 2.16 1.13
C -1.16 0.98 -0.91
C -0.97 -0.54 -1.09
C -0.02 -1.10 -0.03
C 1.34 -0.42 -0.09
C 2.30 -0.98 0.95
N 2.58 -2.39 0.70
C 1.17 1.09 0.08
C 0.20 1.69 -0.93
H -3.04 -0.43 0.94
H -3.86 1.10 1.27
H -3.80 0.43 -0.39
H -1.77 1.34 -1.74
H -1.93 -1.05 -1.06
H -0.55 -0.71 -2.08
H -0.45 -0.95 0.97
H 0.10 -2.18 -0.16
H 1.77 -0.61 -1.08
H 3.20 -0.35 0.97
H 1.83 -0.90 1.93
H 3.14 -2.49 -0.14
H 3.12 -2.78 1.46
H 0.81 1.30 1.09
H 2.14 1.58 -0.02
H 0.06 2.75 -0.73
H 0.61 1.59 -1.93

Rotational constants (GHz): 1.955, 0.655, 0.609

### CC(=O)[C@@H]1CC[C@H](F)CC1, C8H13FO

23
CC(=O)[C@@H]1CC[C@H](F)CC1
C -3.07 -0.20 -0.15
C -1.80 -0.68 -0.80
O -1.81 -1.63 -1.55
C -0.52 0.05 -0.46
C 0.67 -0.50 -1.23
C 1.95 0.26 -0.87
C 2.21 0.26 0.62
F 2.47 -1.06 1.02
C 1.02 0.76 1.41
C -0.26 0.01 1.05
H -3.13 -0.58 0.87
H -3.93 -0.57 -0.71
H -3.10 0.89 -0.09
H -0.68 1.10 -0.73
H 0.79 -1.55 -0.98
H 0.48 -0.44 -2.30
H 2.81 -0.18 -1.38
H 1.88 1.30 -1.20
H 3.11 0.83 0.86
H 0.90 1.83 1.19
H 1.24 0.68 2.47
H -0.16 -1.03 1.37
H -1.09 0.44 1.61

Rotational constants (GHz): 2.550, 0.830, 0.733

### CC(=O)[C@@H]1CC[C@H](P(C)C)CC1, C10H19OP

31
CC(=O)[C@@H]1CC[C@H](P(C)C)CC1
C 0.13 3.44 -2.33
C 0.99 2.60 -1.41
O 2.20 2.58 -1.54
C 0.28 1.79 -0.34
C 1.26 1.02 0.53
C 0.53 0.22 1.60
C -0.50 -0.74 1.01
P 0.30 -2.14 0.08
C -1.16 -3.25 -0.08
C 1.13 -2.99 1.48
C -1.47 0.04 0.11
C -0.76 0.85 -0.96
H 0.74 4.21 -2.79
H -0.71 3.88 -1.80
H -0.28 2.80 -3.11
H -0.26 2.52 0.28
H 1.97 1.72 0.99
H 1.85 0.36 -0.11
H 0.00 0.92 2.26
H 1.25 -0.31 2.22
H -1.07 -1.20 1.82
H -0.82 -4.24 -0.40
H -1.84 -2.88 -0.84
H -1.70 -3.35 0.87
H 1.43 -3.98 1.16
H 2.02 -2.45 1.78
H 0.46 -3.09 2.35
H -2.20 -0.63 -0.35
H -2.04 0.73 0.75
H -1.49 1.41 -1.54
H -0.25 0.17 -1.66

Rotational constants (GHz): 1.586, 0.434, 0.404

### CC(=O)[C@@H]1CC[C@@H](P(C)C)CC1, C10H19OP

31
CC(=O)[C@@H]1CC[C@@H](P(C)C)CC1
C 3.43 2.63 0.85
C 2.63 1.47 1.38
O 2.70 1.13 2.54
C 1.72 0.76 0.40
C 0.40 1.54 0.30
C -0.56 0.87 -0.68
C -0.84 -0.59 -0.29
P -1.96 -1.40 -1.51
C -2.36 -2.93 -0.59
C -3.51 -0.48 -1.17
C 0.48 -1.35 -0.17
C 1.44 -0.68 0.80
H 4.18 2.25 0.15
H 2.80 3.31 0.29
H 3.93 3.15 1.66
H 2.19 0.79 -0.59
H -0.06 1.58 1.29
H 0.58 2.57 -0.01
H -1.49 1.43 -0.72
H -0.13 0.89 -1.68
H -1.34 -0.60 0.69
H -3.19 -3.44 -1.09
H -2.65 -2.72 0.44
H -1.51 -3.62 -0.60
H -3.73 -0.42 -0.10
H -4.34 -0.98 -1.67
H -3.46 0.53 -1.57
H 0.30 -2.38 0.15
H 0.95 -1.41 -1.16
H 1.02 -0.68 1.81
H 2.38 -1.23 0.86

Rotational constants (GHz): 2.047, 0.359, 0.330

### CC(=O)[C@@H]1CC[C@@H](S(C)(=O)=O)CC1, C9H16O3S

29
CC(=O)[C@@H]1CC[C@@H](S(C)(=O)=O)CC1
C -0.19 -3.44 -2.29
C 0.55 -2.14 -2.09
O 1.35 -1.73 -2.91
C 0.22 -1.36 -0.83
C -1.03 -0.51 -1.09
C -1.41 0.30 0.14
C -0.23 1.19 0.57
S -0.75 2.10 2.02
C 0.57 3.24 2.32
O -1.91 2.87 1.67
O -0.81 1.19 3.13
C 1.02 0.36 0.83
C 1.38 -0.46 -0.41
H -0.05 -3.80 -3.30
H 0.21 -4.18 -1.59
H -1.25 -3.32 -2.07
H -0.01 -2.07 -0.04
H -0.83 0.16 -1.93
H -1.87 -1.14 -1.38
H -1.66 -0.37 0.97
H -2.28 0.92 -0.06
H -0.05 1.95 -0.19
H 0.70 3.87 1.45
H 0.24 3.84 3.17
H 1.48 2.70 2.57
H 1.86 1.00 1.09
H 0.83 -0.30 1.68
H 1.64 0.19 -1.24
H 2.26 -1.07 -0.20

Rotational constants (GHz): 1.885, 0.328, 0.310

### CC(=O)[C@@H]1CC[C@H](c2ccc(C#N)cc2)CC1, C15H17NO

34
CC(=O)[C@@H]1CC[C@H](c2ccc(C#N)cc2)CC1
C 3.32 -2.22 -1.21
C 2.23 -2.28 -0.16
O 2.48 -2.12 1.01
C 0.81 -2.58 -0.65
C 0.40 -1.63 -1.78
C 0.19 -0.21 -1.26
C -0.87 -0.18 -0.16
C -1.12 1.22 0.34
C -0.11 1.94 0.98
C -0.34 3.23 1.44
C -1.59 3.82 1.27
C -1.84 5.15 1.75
N -2.04 6.22 2.14
C -2.61 3.11 0.63
C -2.37 1.82 0.17
C -0.48 -1.12 0.98
C -0.21 -2.54 0.48
H 3.17 -2.98 -1.98
H 4.28 -2.35 -0.73
H 3.29 -1.25 -1.70
H 0.86 -3.59 -1.06
H -0.54 -1.99 -2.21
H 1.13 -1.64 -2.59
H -0.10 0.45 -2.08
H 1.13 0.18 -0.86
H -1.81 -0.55 -0.60
H 0.86 1.50 1.12
H 0.44 3.78 1.94
H -3.58 3.57 0.50
H -3.16 1.27 -0.32
H 0.42 -0.74 1.47
H -1.27 -1.14 1.73
H 0.14 -3.16 1.31
H -1.14 -2.98 0.11

Rotational constants (GHz): 1.245, 0.203, 0.194